**Calculated conformers (gas phase, atoms numbered as in the SMILES, hydrogens last, machine-learned potential, ±0.4 kJ/mol)**

**O=C(O)CC(=O)NCCl**

conformer: shape | energy above the lowest (kJ/mol)
1: O1-C2-O3-H10 1°; O1-C2-C4-C5 17°; C2-C4-C5-O6 173°; C4-C5-N7-C8 -174°; C5-N7-C8-Cl9 90°; hydrogen bond N7-H···O1 1.94 Å | 0.0
2: O1-C2-O3-H10 178°; O1-C2-C4-C5 -175°; C2-C4-C5-O6 -5°; C4-C5-N7-C8 13°; C5-N7-C8-Cl9 76°; hydrogen bond O3-H···O6 1.69 Å | 12.9
3: O1-C2-O3-H10 179°; O1-C2-C4-C5 -180°; C2-C4-C5-O6 1°; C4-C5-N7-C8 -180°; C5-N7-C8-Cl9 179°; hydrogen bond O3-H···O6 1.69 Å | 17.3
4: O1-C2-O3-H10 -4°; O1-C2-C4-C5 97°; C2-C4-C5-O6 1°; C4-C5-N7-C8 -14°; C5-N7-C8-Cl9 -76° | 20.2

15
O=C(O)CC(=O)NCCl conformer 1, 0.0 kJ/mol
O 1.0467 0.0923 -1.8294
C 0.4858 1.1080 -1.4961
O 0.6363 2.2593 -2.1663
C -0.4716 1.2838 -0.3499
C -0.5318 0.2401 0.7548
O -1.2111 0.4606 1.7364
N 0.1967 -0.8953 0.5860
C 0.0945 -1.9572 1.5169
Cl -1.1965 -3.1401 1.0793
H 1.2260 2.0734 -2.9088
H -0.2934 2.2486 0.1196
H -1.4743 1.3462 -0.7779
H 0.6504 -1.0341 -0.3054
H 1.0162 -2.5240 1.5526
H -0.1738 -1.5614 2.4881

15
O=C(O)CC(=O)NCCl conformer 2, 12.9 kJ/mol
O -3.2043 -0.4694 0.2810
C -2.1350 -0.9208 -0.0230
O -1.9753 -2.1689 -0.4429
C -0.8926 -0.0361 0.0866
C 0.4203 -0.5873 -0.4136
O 0.5583 -1.7303 -0.8265
N 1.4872 0.2625 -0.4078
C 1.5403 1.5119 0.2609
Cl 1.7758 1.3563 2.0432
H -1.0280 -2.3019 -0.6637
H -0.7836 0.2251 1.1411
H -1.1302 0.8920 -0.4325
H 2.3614 -0.1907 -0.6249
H 2.3821 2.0858 -0.1055
H 0.6235 2.0718 0.1275

15
O=C(O)CC(=O)NCCl conformer 3, 17.3 kJ/mol
O -1.1908 -0.1729 -3.4064
C -0.5545 0.2538 -2.4829
O 0.2699 1.2872 -2.5943
C -0.6830 -0.4082 -1.1113
C 0.1308 0.1560 0.0321
O 0.8759 1.1287 -0.0708
N -0.0075 -0.4775 1.2099
C 0.7227 -0.0115 2.3674
Cl 0.2976 -1.0314 3.7471
H 0.6701 1.4616 -1.7134
H -1.7403 -0.3775 -0.8478
H -0.4325 -1.4604 -1.2477
H -0.6079 -1.2770 1.3060
H 1.7937 -0.0843 2.2074
H 0.4558 1.0134 2.6047

15
O=C(O)CC(=O)NCCl conformer 4, 20.2 kJ/mol
O 1.9615 -1.7940 -1.5490
C 1.2472 -0.8298 -1.5554
O 1.3341 0.1587 -2.4597
C 0.1399 -0.5777 -0.5674
C 0.6396 0.3467 0.5279
O 1.7593 0.8025 0.5432
N -0.2528 0.6188 1.5409
C -1.6367 0.3436 1.5035
Cl -2.5882 1.5041 0.4822
H 2.0970 -0.0437 -3.0157
H -0.1574 -1.5335 -0.1401
H -0.7173 -0.1208 -1.0622
H 0.0667 1.3428 2.1651
H -1.8354 -0.6364 1.0884
H -2.0576 0.4184 2.4983

**O=C(O)CC(=O)NCc1cccs1**

1: O1-C2-O3-H14 1°; O1-C2-C4-C5 27°; C2-C4-C5-O6 156°; C4-C5-N7-C8 177°; C5-N7-C8-C9 -81°; hydrogen bond N7-H···O1 1.97 Å | 0.0
2: O1-C2-O3-H14 -175°; O1-C2-C4-C5 153°; C2-C4-C5-O6 36°; C4-C5-N7-C8 178°; C5-N7-C8-C9 -84°; hydrogen bond O3-H···O6 1.72 Å | 0.8
3: O1-C2-O3-H14 -174°; O1-C2-C4-C5 151°; C2-C4-C5-O6 39°; C4-C5-N7-C8 -179°; C5-N7-C8-C9 164°; hydrogen bond O3-H···O6 1.73 Å | 1.3
4: O1-C2-O3-H14 -1°; O1-C2-C4-C5 -24°; C2-C4-C5-O6 -165°; C4-C5-N7-C8 -179°; C5-N7-C8-C9 151°; hydrogen bond N7-H···O1 1.96 Å | 2.7
5: O1-C2-O3-H14 -1°; O1-C2-C4-C5 -23°; C2-C4-C5-O6 -162°; C4-C5-N7-C8 178°; C5-N7-C8-C9 -156°; hydrogen bond N7-H···O1 1.97 Å | 4.5

**O=C(O)CC(=O)NCc1ccncc1**

1: O1-C2-O3-H15 1°; O1-C2-C4-C5 16°; C2-C4-C5-O6 172°; C4-C5-N7-C8 -177°; C5-N7-C8-C9 90°; hydrogen bond N7-H···O1 1.94 Å | 0.0
2: O1-C2-O3-H15 1°; O1-C2-C4-C5 34°; C2-C4-C5-O6 149°; C4-C5-N7-C8 176°; C5-N7-C8-C9 -77°; hydrogen bond N7-H···O1 1.98 Å | 2.8
3: O1-C2-O3-H15 -174°; O1-C2-C4-C5 151°; C2-C4-C5-O6 38°; C4-C5-N7-C8 -175°; C5-N7-C8-C9 89°; hydrogen bond O3-H···O6 1.74 Å | 2.9
4: O1-C2-O3-H15 1°; O1-C2-C4-C5 25°; C2-C4-C5-O6 159°; C4-C5-N7-C8 179°; C5-N7-C8-C9 155°; hydrogen bond N7-H···O1 1.96 Å | 5.2
5: O1-C2-O3-H15 174°; O1-C2-C4-C5 -152°; C2-C4-C5-O6 -37°; C4-C5-N7-C8 177°; C5-N7-C8-C9 168°; hydrogen bond O3-H···O6 1.73 Å | 5.9

**O=C(O)CCC(=O)NCCO**

1: O1-C2-O3-H12 0°; O1-C2-C4-C5 3°; C2-C4-C5-C6 79°; C4-C5-C6-O7 98°; C5-C6-N8-C9 173°; hydrogen bond N8-H···O1 2.10 Å; hydrogen bond O11-H···O7 1.86 Å | 0.0
2: O1-C2-O3-H12 1°; O1-C2-C4-C5 -4°; C2-C4-C5-C6 -67°; C4-C5-C6-O7 -44°; C5-C6-N8-C9 180°; hydrogen bond O11-H···O7 1.87 Å | 0.9
3: O1-C2-O3-H12 -3°; O1-C2-C4-C5 100°; C2-C4-C5-C6 -52°; C4-C5-C6-O7 104°; C5-C6-N8-C9 164°; hydrogen bond O11-H···O1 1.98 Å | 6.0
4: O1-C2-O3-H12 0°; O1-C2-C4-C5 -3°; C2-C4-C5-C6 -78°; C4-C5-C6-O7 -90°; C5-C6-N8-C9 -172°; hydrogen bond N8-H···O1 2.16 Å | 6.4
5: O1-C2-O3-H12 0°; O1-C2-C4-C5 -1°; C2-C4-C5-C6 -180°; C4-C5-C6-O7 -1°; C5-C6-N8-C9 174°; hydrogen bond O11-H···O7 1.87 Å | 7.4

**O=C(O)CCC(=O)NCCc1ccccc1**

1: O1-C2-O3-H17 1°; O1-C2-C4-C5 -8°; C2-C4-C5-C6 -66°; C4-C5-C6-O7 -28°; C5-C6-N8-C9 -173° | 0.0
2: O1-C2-O3-H17 0°; O1-C2-C4-C5 -4°; C2-C4-C5-C6 -67°; C4-C5-C6-O7 -46°; C5-C6-N8-C9 -173° | 7.9
3: O1-C2-O3-H17 1°; O1-C2-C4-C5 -6°; C2-C4-C5-C6 -67°; C4-C5-C6-O7 -38°; C5-C6-N8-C9 -177° | 9.4
4: O1-C2-O3-H17 -1°; O1-C2-C4-C5 5°; C2-C4-C5-C6 68°; C4-C5-C6-O7 39°; C5-C6-N8-C9 178° | 10.3
5: O1-C2-O3-H17 0°; O1-C2-C4-C5 1°; C2-C4-C5-C6 -176°; C4-C5-C6-O7 19°; C5-C6-N8-C9 -170° | 10.6

**O=C(O)CCC(=O)NCOc1ccccc1**

1: O1-C2-O3-H17 6°; O1-C2-C4-C5 -30°; C2-C4-C5-C6 -72°; C4-C5-C6-O7 -97°; C5-C6-N8-C9 -166°; hydrogen bond N8-H···O1 2.14 Å | 0.0
2: O1-C2-O3-H17 -1°; O1-C2-C4-C5 2°; C2-C4-C5-C6 67°; C4-C5-C6-O7 46°; C5-C6-N8-C9 179° | 3.8
3: O1-C2-O3-H17 6°; O1-C2-C4-C5 -47°; C2-C4-C5-C6 -56°; C4-C5-C6-O7 136°; C5-C6-N8-C9 173° | 10.7
4: O1-C2-O3-H17 0°; O1-C2-C4-C5 6°; C2-C4-C5-C6 79°; C4-C5-C6-O7 100°; C5-C6-N8-C9 -177°; hydrogen bond N8-H···O1 2.14 Å | 11.8
5: O1-C2-O3-H17 -177°; O1-C2-C4-C5 112°; C2-C4-C5-C6 80°; C4-C5-C6-O7 -13°; C5-C6-N8-C9 -174°; hydrogen bond O3-H···O7 1.77 Å | 16.0